Computed geometry (gas phase, Å, at the energy minimum)

C=C(CO/C=C\CO)[C@@H]1CO1, C8H12O3

23
C=C(CO/C=C\CO)[C@@H]1CO1
H -1.6049 -1.1267 1.7381
H -1.3464 -2.4977 -0.3390
H 0.9702 1.9319 -0.6615
C -1.3847 0.8216 0.7765
C 2.0244 0.1848 -1.2538
H -3.1056 1.4317 -0.2584
C 2.4946 -1.2104 -0.9494
H -1.9024 2.7748 0.1930
C -1.7125 -0.6260 0.7795
H 2.2773 0.6242 -2.2082
C 1.3207 0.9379 -0.4110
H -1.2209 -0.9535 -1.3333
H -0.0886 0.8742 2.4885
O -2.8512 -1.0318 0.0336
C -1.5588 -1.4417 -0.4291
O 1.5245 -2.0045 -0.2857
C -0.0956 1.1882 1.4456
C -2.1746 1.7283 0.2023
H 2.7243 -1.7289 -1.8776
H 1.2084 -1.4805 0.4567
H 3.4189 -1.1704 -0.3626
H 0.0670 2.2672 1.4028
O 1.0160 0.5074 0.8530

Rotational constants (GHz): 1.617, 0.816, 0.637

C=C(CO/C=C/CO)OC(F)(F)F, C7H9F3O3

22
C=C(CO/C=C/CO)OC(F)(F)F
C 0.8623 3.6312 1.1347
C 0.7365 -2.6106 -0.5858
F -3.3411 -3.3488 -0.9350
C -0.2895 -1.7940 -0.4004
H -0.7126 0.2547 -0.7742
H -0.6234 2.0658 0.6671
O 1.1298 0.0207 0.1273
H 0.7357 4.3340 -0.6692
H -0.7576 -0.2067 0.9329
H 2.4077 1.5038 0.5663
O -1.6400 -2.1014 -0.5279
C 0.4384 2.2528 0.7470
O 0.4341 4.6127 0.1978
H 1.9482 3.6634 1.2653
H 0.6241 -3.6431 -0.8678
C -2.0223 -3.3436 -0.8885
C -0.2200 -0.3528 -0.0089
F -1.6295 -4.2718 -0.0193
H 1.7247 -2.2070 -0.4439
H 0.4065 3.9255 2.0783
C 1.3465 1.3080 0.4903
F -1.5586 -3.6930 -2.0861

Rotational constants (GHz): 2.074, 0.250, 0.236